Computed vibrations of N#C[C@@H]1CCC[C@@H]2NCN(/C=N\O)[C@H]12, C9H14N4O (gas phase, harmonic):

Harmonic vibrations (cm^-1): 66, 83, 100, 119, 151, 183, 210, 227, 290, 310, 357, 365, 379, 421, 446, 523, 555, 582, 610, 622, 755, 758, 814, 830, 870, 885, 889, 903, 915, 952, 952, 990, 1009, 1048, 1083, 1092, 1114, 1129, 1143, 1167, 1190, 1216, 1268, 1286, 1300, 1316, 1320, 1326, 1356, 1364, 1372, 1379, 1387, 1396, 1401, 1409, 1419, 1482, 1486, 1496, 1510, 1533, 1719, 2282, 3030, 3036, 3041, 3041, 3044, 3084, 3092, 3096, 3098, 3100, 3112, 3179, 3521, 3853
Zero-point energy: 149.3 kcal/mol
Entropy at 298.15 K (vibrations below 60 cm^-1 counted as 60): 458.6 J/(mol K)
Rotational constants (GHz): 1.049, 0.620, 0.575